**Calculated reaction energies (isolated molecules, 298.15 K, ±0.02 eV)**

reaction: ΔH (eV)
C#CCC1CN=NN1 + C ⇌ C#CC + CC1CN=NN1: 0.102